Isomers, computed (isolated molecules, 298.15 K, ±1 kJ/mol)

**C17H29NO2**

isomer: relative enthalpy (kJ/mol)
- O/N=C/[C@H]1CCCCC[C@H]2CC[C@@]21OCC1CCCC1: 0
- O/N=C/[C@H]1CCCCC[C@@H]2CC[C@]21OCC1CCCC1: 1
- O/N=C/[C@H]1CCCCC[C@@H]2CC[C@@]21OCC1CCCC1: 7
- O/N=C/[C@H]1CCCCC[C@H]2CC[C@]21OCC1CCCC1: 17

**C5H4FNS**

- Fc1cccc(S)n1: 0
- Fc1cc(S)ccn1: 7
- Fc1ccc(S)cn1: 15
- Fc1ccnc(S)c1: 19
- Fc1cccnc1S: 29
- Fc1ccc(S)nc1: 31
- Fc1ccncc1S: 33
- Fc1cncc(S)c1: 40
- C=Cc1nc(F)cs1: 74
- C=Cc1csc(F)n1: 79
- C=Cc1scnc1F: 80

**C6H11O2P**

- CP(C)[C@H](O)/C=C/C=O: 0
- CP(C)[C@H](O)/C=C\C=O: 10

**C5H7NO3**

- N#C[C@](O)(CO)[C@H]1CO1: 0
- N#C[C@](O)(CO)[C@@H]1CO1: 1